**Isomers, calculated (isolated molecules, 298.15 K, from a machine-learned potential, ±0.009 eV)**

**C6H7NO2S**

isomer	ΔH relative to the lowest isomer listed (eV)
O=[N+]([O-])/C=C/C=C/C=C/S	0.000
O=[N+]([O-])/C=C/C=C/C=C\S	0.015
O=[N+]([O-])/C=C/C=C\C=C\S	0.062
O=[N+]([O-])/C=C/C=C\C=C/S	0.081

**C10H17N**

isomer	ΔH relative to the lowest isomer listed (eV)
N[C@@H]1CCC=C[C@H]1C1CCC1	0.000
N[C@@H]1CCC=C[C@@H]1C1CCC1	0.027

**C10H16F4N2O2S**

isomer	ΔH relative to the lowest isomer listed (eV)
COC(=O)[C@@H]1[C@@H](NCSC)[C@H](C(F)F)N[C@H]1C(F)F	0.000
COC(=O)[C@@H]1[C@@H](NCSC)[C@@H](C(F)F)N[C@H]1C(F)F	0.027
COC(=O)[C@@H]1[C@@H](NCSC)[C@H](C(F)F)N[C@@H]1C(F)F	0.089
COC(=O)[C@@H]1[C@@H](NCSC)[C@@H](C(F)F)N[C@@H]1C(F)F	0.122

**C8H8O3S**

isomer	ΔH relative to the lowest isomer listed (eV)
O=C(/C=C(\O)c1ccco1)CS	0.000
O=C(/C=C(/O)c1ccco1)CS	0.451